Isomers of C8H11F3O2, computed (isolated molecules, 298.15 K, machine-learned potential, ±0.2 kcal/mol):

{"isomer": "O=C[C@@H]1C[C@H](O)CC[C@H]1C(F)(F)F", "enthalpy_above_the_lowest_of_these_kcal_per_mol": 0.0}
{"isomer": "O=C[C@@H]1C[C@@H](O)CC[C@H]1C(F)(F)F", "enthalpy_above_the_lowest_of_these_kcal_per_mol": 1.2}
{"isomer": "O=C[C@@H]1C[C@H](O)CC[C@@H]1C(F)(F)F", "enthalpy_above_the_lowest_of_these_kcal_per_mol": 3.7}
{"isomer": "O=C[C@@H]1C[C@@H](O)CC[C@@H]1C(F)(F)F", "enthalpy_above_the_lowest_of_these_kcal_per_mol": 2.1}